**Conformers, computed (gas phase, atoms numbered as in the SMILES, hydrogens last, ±0.4 kJ/mol)**

**CS(=O)(=O)[C@]12CCO[C@]13CCC[C@H]3CC2**

conformer	shape	ΔE (kJ/mol)
1	C1-S2-C5-C6 -66°	0.00
2	C1-S2-C5-C6 52°	2.37
3	C1-S2-C5-C6 176°	8.74

**CS(=O)(=O)[C@]12CCO[C@]13CCC[C@@H]3CC2**

conformer	shape	ΔE (kJ/mol)
1	C1-S2-C5-C6 -57°	0.00
2	C1-S2-C5-C6 -62°	0.09
3	C1-S2-C5-C6 61°	3.84
4	C1-S2-C5-C6 -177°	7.14
5	C1-S2-C5-C6 -69°	7.27

**CS(=O)(=O)[C@]12CCO[C@@]13CCC[C@@H]3CC2**

conformer	shape	ΔE (kJ/mol)
1	C1-S2-C5-C6 118°	0.00
2	C1-S2-C5-C6 -109°	12.58
3	C1-S2-C5-C6 18°	19.29

**CS(=O)(=O)[C@]12CCS[C@]13[C@H](SCN2)[C@@H](Cl)[C@@H]3[N+](=O)[O-]**

conformer	shape	ΔE (kJ/mol)
1	C1-S2-C5-C6 127°; C14-C16-N17-O18 -5°	0.00
2	C1-S2-C5-C6 144°; C14-C16-N17-O18 170°	11.17
3	C1-S2-C5-C6 30°; C14-C16-N17-O18 177°	11.74
4	C1-S2-C5-C6 -112°; C14-C16-N17-O18 -3°	15.54

**CS(=O)(=O)[C@]12CCS[C@]13[C@H]([N+](=O)[O-])[C@@H](Cl)[C@H]3SCN2**

conformer	shape	ΔE (kJ/mol)
1	C1-S2-C5-C6 -62°; C9-C10-N11-O12 -70°; S2 on C5 axial; C6 on C5 equatorial; S8 on C9 axial; C10 on C9 equatorial; C14 on C16 equatorial	0.00
2	C1-S2-C5-C6 26°; C9-C10-N11-O12 -107°; S2 on C5 axial; C6 on C5 equatorial; S8 on C9 axial; C10 on C9 equatorial; C14 on C16 equatorial	4.59
3	C1-S2-C5-C6 -53°; C9-C10-N11-O12 -64°; hydrogen bond N19-H···O4 2.18 Å	14.32
4	C1-S2-C5-C6 -174°; C9-C10-N11-O12 119°	17.72
5	C1-S2-C5-C6 -62°; C9-C10-N11-O12 111°; S2 on C5 axial; C6 on C5 equatorial; S8 on C9 axial; C10 on C9 equatorial; C14 on C16 equatorial	19.80

**CS(=O)(=O)[C@]12CCS[C@]13[C@@H](SCN2)[C@@H](Cl)[C@@H]3[N+](=O)[O-]**

conformer	shape	ΔE (kJ/mol)
1	C1-S2-C5-C6 139°; C14-C16-N17-O18 168°	0.00
2	C1-S2-C5-C6 128°; C14-C16-N17-O18 168°	0.26
3	C1-S2-C5-C6 28°; C14-C16-N17-O18 168°	13.18
4	C1-S2-C5-C6 -87°; C14-C16-N17-O18 -40°	16.81